Calculated positions (Å) and forces (eV/Å, ±0.009), one bond to hydrogen stretched or pressed. Atoms in the order of the SMILES, hydrogens last

molecule                      bond     relaxed length (Å)  length (Å)  force on H, away from its neighbour (eV/Å)  energy above the relaxed shape (eV)
C/C(=C\Oc1ccccc1)C1CCC1       C14–H30  1.088               1.197       -2.642                                      0.160
COP(=O)(CC(C)=O)OC            C7–H17   1.090               1.308       -3.973                                      0.529
CC(C)[C@H]1C=C[C@H](C=O)C=C1  C1–H12   1.090               1.198       -2.634                                      0.159

C/C(=C\Oc1ccccc1)C1CCC1:

30
positions, forces
C 1.626 2.013 -0.612 0.024 0.026 0.025
C 1.292 0.553 -0.650 -0.014 -0.001 0.011
C 0.045 0.105 -0.787 -0.012 -0.029 -0.003
O -1.012 0.964 -0.988 -0.004 0.006 0.006
C -2.189 0.656 -0.360 0.003 0.007 -0.020
C -3.339 1.237 -0.888 -0.015 -0.012 0.025
C -4.566 0.995 -0.288 0.024 0.002 -0.014
C -4.654 0.173 0.834 -0.006 0.002 -0.016
C -3.501 -0.398 1.352 0.015 -0.005 0.023
C -2.260 -0.158 0.765 0.011 -0.010 -0.005
C 2.439 -0.395 -0.543 0.064 0.050 -0.025
C 2.230 -1.909 -0.321 0.026 0.037 0.052
C 3.493 -1.900 0.569 0.048 0.021 -0.034
C 3.292 -0.381 0.754 1.951 1.367 -0.003
H 0.730 2.627 -0.600 0.001 -0.002 -0.005
H 2.223 2.241 0.273 -0.013 -0.006 -0.019
H 2.225 2.289 -1.482 0.002 -0.001 -0.001
H -0.210 -0.947 -0.819 0.008 0.017 0.003
H -3.251 1.867 -1.761 0.001 0.003 -0.006
H -5.457 1.445 -0.700 -0.003 0.005 0.000
H -5.611 -0.016 1.296 -0.012 -0.003 0.008
H -3.556 -1.029 2.228 -0.001 0.001 -0.007
H -1.361 -0.583 1.187 -0.009 0.004 0.004
H 3.112 -0.248 -1.394 -0.011 -0.011 0.000
H 2.213 -2.558 -1.194 0.009 0.011 0.000
H 1.341 -2.094 0.282 -0.012 -0.006 0.006
H 4.387 -2.109 -0.016 -0.006 -0.005 0.003
H 3.492 -2.525 1.457 0.006 0.001 0.017
H 2.658 -0.172 1.616 0.075 0.068 0.020
H 4.260 0.322 0.791 -2.147 -1.539 -0.048

COP(=O)(CC(C)=O)OC:

21
positions, forces
C -2.357 1.795 -1.282 0.012 0.016 0.002
O -1.730 1.293 -0.092 0.008 -0.009 0.002
P -0.449 0.392 -0.254 -0.020 -0.015 0.007
O 0.651 0.931 -1.053 0.002 0.026 -0.050
C -0.022 0.096 1.467 0.000 0.003 0.029
C 1.269 -0.701 1.536 -0.010 0.131 -0.186
C 2.543 0.092 1.563 0.047 2.045 -2.683
O 1.243 -1.912 1.531 0.055 0.038 0.014
O -1.061 -0.952 -0.814 -0.004 0.007 -0.001
C -0.222 -1.901 -1.497 -0.007 -0.008 0.024
H -2.776 0.973 -1.857 -0.005 -0.013 -0.007
H -3.149 2.458 -0.954 -0.003 0.007 0.004
H -1.634 2.342 -1.882 -0.006 -0.007 0.002
H -0.827 -0.463 1.938 0.001 0.001 0.003
H 0.090 1.072 1.939 0.002 0.002 -0.003
H 3.398 -0.576 1.548 0.022 0.079 -0.140
H 2.560 0.891 0.527 -0.113 -2.444 3.131
H 2.569 0.711 2.460 0.002 0.135 -0.126
H 0.286 -2.525 -0.768 0.006 -0.009 0.006
H -0.880 -2.505 -2.111 -0.010 0.000 -0.012
H 0.500 -1.378 -2.117 0.018 0.014 -0.018

CC(C)[C@H]1C=C[C@H](C=O)C=C1:

25
positions, forces
C 1.515 0.040 -2.545 1.985 -0.882 -0.860
C 1.137 -0.732 -1.286 0.087 -0.050 -0.053
C 2.216 -0.599 -0.221 0.029 -0.005 0.014
C -0.255 -0.314 -0.754 -0.008 0.004 -0.040
C -0.720 -1.266 0.307 0.007 -0.007 0.004
C -1.150 -0.902 1.515 -0.003 -0.021 -0.010
C -1.282 0.529 1.949 0.000 0.010 0.021
C -2.760 0.836 2.127 0.007 -0.018 -0.030
O -3.275 1.136 3.173 -0.012 0.014 0.021
C -0.713 1.479 0.936 0.008 0.006 0.015
C -0.281 1.104 -0.269 0.005 0.030 -0.001
H 2.535 -0.387 -3.007 -2.240 0.960 1.000
H 1.674 1.097 -2.329 0.095 -0.030 -0.038
H 0.740 -0.038 -3.308 0.073 -0.037 -0.049
H 1.050 -1.789 -1.557 -0.001 0.014 0.005
H 2.355 0.447 0.059 -0.002 0.000 -0.003
H 3.169 -0.976 -0.592 -0.021 0.005 -0.001
H 1.957 -1.152 0.681 -0.002 0.000 0.002
H -0.940 -0.396 -1.609 0.006 0.004 0.013
H -0.664 -2.321 0.063 -0.004 0.007 0.001
H -1.453 -1.657 2.230 0.001 0.002 -0.002
H -0.819 0.679 2.927 -0.001 0.002 -0.009
H -3.353 0.753 1.197 0.003 0.001 0.003
H -0.685 2.526 1.214 -0.006 -0.004 -0.002
H 0.095 1.864 -0.942 -0.006 -0.004 -0.002